**Computed geometry (gas phase, Å, at the energy minimum)**

28
C9H16ClNO
H 1.0195 -2.6824 -1.5978
C 0.2562 -2.1231 -1.0599
Cl -1.9476 -1.0058 1.1215
C -0.6019 0.1391 -1.8752
C 0.4997 -0.5937 -1.1102
H 1.6477 -0.3687 0.6817
H 0.1046 -1.2322 2.2129
H -0.7566 1.1151 2.3266
H 1.4591 1.7117 3.3762
H 1.2202 -2.7982 0.7691
H 1.2923 1.8457 0.4191
C -0.7437 1.9515 -0.1660
H -0.5083 -0.0953 -2.9378
H -0.7011 -2.3534 -1.5279
C 0.3662 1.3184 0.6654
H -1.3227 2.1408 -2.2324
H -1.5764 -0.2323 -1.5516
O 1.1084 0.9766 2.8703
C 0.6166 -0.1696 0.3732
H -1.7153 1.5734 0.1567
C -0.5510 1.6422 -1.6451
H 0.4117 2.0400 -1.9822
C -0.1489 -1.2291 1.1580
H -0.4561 -3.3290 0.6493
H -0.7346 3.0262 0.0164
C 0.2239 -2.5099 0.4276
H 1.4473 -0.3726 -1.6072
N 0.0908 1.6146 2.0692
SMILES: ON[C@@H]1CCC[C@@H]2CC[C@H](Cl)[C@@H]21

28
C9H16ClNO
O -2.0117 -1.4828 -2.3841
H -1.4228 -1.9542 -2.9765
C -0.3859 0.8718 -1.9064
C 1.3511 0.1127 1.9745
H 1.6347 1.1518 2.1507
H -0.5107 1.9362 -1.6887
H 2.7885 0.4689 -0.5415
H -1.0372 -1.5759 1.4722
H 2.1957 -0.5085 2.2666
H -2.2066 0.4835 -0.8266
N -1.2123 -1.3366 -1.1947
C 0.0621 -0.2278 2.7681
H -0.2623 0.6173 3.3724
H 1.2339 -0.5160 -2.1964
H 1.0677 -1.1290 0.2352
C 0.9742 -0.0707 0.5005
H 1.6773 1.8042 -0.2598
H 0.1842 -1.0790 3.4345
C -0.5143 0.2777 0.4913
Cl -2.6540 -0.0730 2.2076
C 1.7320 0.7439 -0.5302
H -1.7863 -1.7963 -0.4955
H -0.8218 0.6972 -2.8891
C 1.1033 0.5289 -1.9068
H 1.6137 1.1353 -2.6560
C -1.1841 0.0906 -0.8623
C -0.9982 -0.5109 1.6949
H -0.6099 1.3407 0.7462
SMILES: ON[C@@H]1CCC[C@H]2CC[C@@H](Cl)[C@@H]21